# Computed effects of one substituent (isolated molecules, 298.15 K, ±3 kJ/mol)

## Bond dissociation enthalpy

| substituent | molecule | product | bond dissociation enthalpy (kJ/mol) |
| --- | --- | --- | --- |
| bromo | C[SiH2]Br | [CH3] + [SiH2]Br | 379.7 |
| carboxy | C[SiH2]C(=O)O | [CH3] + O=C(O)[SiH2] | 376.1 |
| methylthio | C[SiH2]SC | [CH3] + CS[SiH2] | 368.6 |
| carboxymethyl | C[SiH2]CC(=O)O | [CH3] + O=C(O)C[SiH2] | 379.5 |
| methylsulfinyl | C[SiH2]S(C)=O | [CH3] + CS(=O)[SiH2] | 373.3 |
| phenoxy | C[SiH2]Oc1ccccc1 | [CH3] + [SiH2]Oc1ccccc1 | 389.0 |
| cyclopropyl | C[SiH2]C1CC1 | [CH3] + [SiH2]C1CC1 | 376.7 |
| cyclobutyl | C[SiH2]C1CCC1 | [CH3] + [SiH2]C1CCC1 | 375.4 |
| dihydroxyboryl | C[SiH2]B(O)O | [CH3] + OB(O)[SiH2] | 354.3 |
| 4-cyanophenyl | C[SiH2]c1ccc(C#N)cc1 | [CH3] + N#Cc1ccc([SiH2])cc1 | 370.3 |
| aminomethyl | C[SiH2]CN | [CH3] + NC[SiH2] | 379.6 |
| silyl | C[SiH2][SiH3] | [CH3] + [SiH2][SiH3] | 358.2 |
| 4-chlorophenyl | C[SiH2]c1ccc(Cl)cc1 | [CH3] + [SiH2]c1ccc(Cl)cc1 | 370.2 |
| ethyl | CC[SiH2]C | CC[SiH2] + [CH3] | 377.5 |
| acetamido | C[SiH2]NC(C)=O | [CH3] + CC(=O)N[SiH2] | 385.0 |
| methyl | C[SiH2]C | [CH3] + C[SiH2] | 378.3 |
| 2-thienyl | C[SiH2]c1cccs1 | [CH3] + [SiH2]c1cccs1 | 371.4 |
| trimethylsilyl | C[SiH2][Si](C)(C)C | [CH3] + C[Si](C)(C)[SiH2] | 353.7 |
| acetyl | C[SiH2]C(C)=O | [CH3] + CC(=O)[SiH2] | 368.7 |
| difluoromethyl | C[SiH2]C(F)F | [CH3] + FC(F)[SiH2] | 384.3 |
| allyl | C=CC[SiH2]C | C=CC[SiH2] + [CH3] | 380.5 |
| amino | C[SiH2]N | [CH3] + N[SiH2] | 375.0 |
| hydroxy | C[SiH2]O | [CH3] + O[SiH2] | 385.6 |
| formyl | C[SiH2]C=O | [CH3] + O=C[SiH2] | 367.0 |
| hydroxymethyl | C[SiH2]CO | [CH3] + OC[SiH2] | 380.6 |
| trifluoromethoxy | C[SiH2]OC(F)(F)F | [CH3] + FC(F)(F)O[SiH2] | 394.7 |
| ethynyl | C#C[SiH2]C | C#C[SiH2] + [CH3] | 374.6 |
| methylsulfonyl | C[SiH2]S(C)(=O)=O | [CH3] + CS(=O)(=O)[SiH2] | 383.9 |
| 4-(trifluoromethyl)phenyl | C[SiH2]c1ccc(C(F)(F)F)cc1 | [CH3] + FC(F)(F)c1ccc([SiH2])cc1 | 370.7 |
| 4-methylphenyl | C[SiH2]c1ccc(C)cc1 | [CH3] + Cc1ccc([SiH2])cc1 | 369.2 |
| 4-methoxyphenyl | COc1ccc([SiH2]C)cc1 | COc1ccc([SiH2])cc1 + [CH3] | 369.0 |
| fluoro | C[SiH2]F | [CH3] + F[SiH2] | 395.3 |
| 4-pyridyl | C[SiH2]c1ccncc1 | [CH3] + [SiH2]c1ccncc1 | 370.7 |
| propynyl | CC#C[SiH2]C | CC#C[SiH2] + [CH3] | 373.1 |
| fluoromethyl | C[SiH2]CF | [CH3] + FC[SiH2] | 379.6 |
| cyano | C[SiH2]C#N | [CH3] + N#C[SiH2] | 381.3 |
| vinyl | C=C[SiH2]C | C=C[SiH2] + [CH3] | 369.1 |
| 4-aminophenyl | C[SiH2]c1ccc(N)cc1 | [CH3] + Nc1ccc([SiH2])cc1 | 368.2 |
| trifluoromethyl | C[SiH2]C(F)(F)F | [CH3] + FC(F)(F)[SiH2] | 387.3 |
| dimethylphosphino | C[SiH2]P(C)C | [CH3] + CP(C)[SiH2] | 359.0 |

| substituent | molecule | product | bond dissociation enthalpy (kJ/mol) |
| --- | --- | --- | --- |
| nitro | O=[N+]([O-])N1CCC(c2ccccc2)CC1 | O=[N+]([O-])N1CC[C](c2ccccc2)CC1 + [H] | 371.2 |
| chloro | ClN1CCC(c2ccccc2)CC1 | ClN1CC[C](c2ccccc2)CC1 + [H] | 371.7 |
| methylsulfonyl | CS(=O)(=O)N1CCC(c2ccccc2)CC1 | CS(=O)(=O)N1CC[C](c2ccccc2)CC1 + [H] | 378.8 |
| tert-butyl | CC(C)(C)N1CCC(c2ccccc2)CC1 | CC(C)(C)N1CC[C](c2ccccc2)CC1 + [H] | 370.3 |
| ethyl | CCN1CCC(c2ccccc2)CC1 | CCN1CC[C](c2ccccc2)CC1 + [H] | 370.5 |
| hydroxy | ON1CCC(c2ccccc2)CC1 | ON1CC[C](c2ccccc2)CC1 + [H] | 373.8 |
| cyano | N#CN1CCC(c2ccccc2)CC1 | N#CN1CC[C](c2ccccc2)CC1 + [H] | 371.6 |
| bromo | BrN1CCC(c2ccccc2)CC1 | BrN1CC[C](c2ccccc2)CC1 + [H] | 371.2 |
| cyclopropyl | c1ccc(C2CCN(C3CC3)CC2)cc1 | c1ccc([C]2CCN(C3CC3)CC2)cc1 + [H] | 370.6 |
| aminomethyl | NCN1CCC(c2ccccc2)CC1 | NCN1CC[C](c2ccccc2)CC1 + [H] | 370.7 |
| methyl | CN1CCC(c2ccccc2)CC1 | CN1CC[C](c2ccccc2)CC1 + [H] | 370.5 |
| acetoxy | CC(=O)ON1CCC(c2ccccc2)CC1 | CC(=O)ON1CC[C](c2ccccc2)CC1 + [H] | 371.4 |
| phenyl | c1ccc(C2CCN(c3ccccc3)CC2)cc1 | c1ccc([C]2CCN(c3ccccc3)CC2)cc1 + [H] | 371.1 |
| methoxy | CON1CCC(c2ccccc2)CC1 | CON1CC[C](c2ccccc2)CC1 + [H] | 366.1 |
| vinyl | C=CN1CCC(c2ccccc2)CC1 | C=CN1CC[C](c2ccccc2)CC1 + [H] | 371.2 |
| carboxy | O=C(O)N1CCC(c2ccccc2)CC1 | O=C(O)N1CC[C](c2ccccc2)CC1 + [H] | 371.1 |
| hydroxymethyl | OCN1CCC(c2ccccc2)CC1 | OCN1CC[C](c2ccccc2)CC1 + [H] | 370.9 |
| ethynyl | C#CN1CCC(c2ccccc2)CC1 | C#CN1CC[C](c2ccccc2)CC1 + [H] | 371.7 |
| mercapto | SN1CCC(c2ccccc2)CC1 | SN1CC[C](c2ccccc2)CC1 + [H] | 382.4 |
| dimethylamino | CN(C)N1CCC(c2ccccc2)CC1 | CN(C)N1CC[C](c2ccccc2)CC1 + [H] | 370.6 |
| fluoro | FN1CCC(c2ccccc2)CC1 | FN1CC[C](c2ccccc2)CC1 + [H] | 371.6 |
| acetyl | CC(=O)N1CCC(c2ccccc2)CC1 | CC(=O)N1CC[C](c2ccccc2)CC1 + [H] | 371.0 |
| acetamido | CC(=O)NN1CCC(c2ccccc2)CC1 | CC(=O)NN1CC[C](c2ccccc2)CC1 + [H] | 371.5 |
| carbamoyl | NC(=O)N1CCC(c2ccccc2)CC1 | NC(=O)N1CC[C](c2ccccc2)CC1 + [H] | 370.5 |
| methylthio | CSN1CCC(c2ccccc2)CC1 | CSN1CC[C](c2ccccc2)CC1 + [H] | 358.9 |
| amino | NN1CCC(c2ccccc2)CC1 | NN1CC[C](c2ccccc2)CC1 + [H] | 370.6 |
| formyl | O=CN1CCC(c2ccccc2)CC1 | O=CN1CC[C](c2ccccc2)CC1 + [H] | 371.3 |
| H | c1ccc(C2CCNCC2)cc1 | c1ccc([C]2CCNCC2)cc1 + [H] | 370.3 |
| isopropyl | CC(C)N1CCC(c2ccccc2)CC1 | CC(C)N1CC[C](c2ccccc2)CC1 + [H] | 370.3 |
| methoxycarbonyl | COC(=O)N1CCC(c2ccccc2)CC1 | COC(=O)N1CC[C](c2ccccc2)CC1 + [H] | 370.6 |

## Proton affinity

| substituent | molecule | product | proton affinity (kJ/mol) |
| --- | --- | --- | --- |
| hydroxy | COC(=O)C(O)NC(=O)c1ccccc1 | COC(=O)C(O)NC(=[OH+])c1ccccc1 | 919.7 |
| vinyl | C=CC(NC(=O)c1ccccc1)C(=O)OC | C=CC(NC(=[OH+])c1ccccc1)C(=O)OC | 928.3 |
| isopropyl | COC(=O)C(NC(=O)c1ccccc1)C(C)C | COC(=O)C(NC(=[OH+])c1ccccc1)C(C)C | 921.2 |
| carbamoyl | COC(=O)C(NC(=O)c1ccccc1)C(N)=O | COC(=O)C(NC(=[OH+])c1ccccc1)C(N)=O | 930.5 |
| methylthio | COC(=O)C(NC(=O)c1ccccc1)SC | COC(=O)C(NC(=[OH+])c1ccccc1)SC | 923.5 |
| hydroxymethyl | COC(=O)C(CO)NC(=O)c1ccccc1 | COC(=O)C(CO)NC(=[OH+])c1ccccc1 | 939.9 |
| bromo | COC(=O)C(Br)NC(=O)c1ccccc1 | COC(=O)C(Br)NC(=[OH+])c1ccccc1 | 889.5 |
| cyano | COC(=O)C(C#N)NC(=O)c1ccccc1 | COC(=O)C(C#N)NC(=[OH+])c1ccccc1 | 881.3 |
| ethynyl | C#CC(NC(=O)c1ccccc1)C(=O)OC | C#CC(NC(=[OH+])c1ccccc1)C(=O)OC | 913.8 |
| fluoro | COC(=O)C(F)NC(=O)c1ccccc1 | COC(=O)C(F)NC(=[OH+])c1ccccc1 | 882.7 |
| mercapto | COC(=O)C(S)NC(=O)c1ccccc1 | COC(=O)C(S)NC(=[OH+])c1ccccc1 | 907.2 |
| methoxycarbonyl | COC(=O)C(NC(=O)c1ccccc1)C(=O)OC | COC(=O)C(NC(=[OH+])c1ccccc1)C(=O)OC | 931.8 |
| ethyl | CCC(NC(=O)c1ccccc1)C(=O)OC | CCC(NC(=[OH+])c1ccccc1)C(=O)OC | 915.9 |
| acetoxy | COC(=O)C(NC(=O)c1ccccc1)OC(C)=O | COC(=O)C(NC(=[OH+])c1ccccc1)OC(C)=O | 937.0 |
| aminomethyl | COC(=O)C(CN)NC(=O)c1ccccc1 | COC(=O)C(CN)NC(=[OH+])c1ccccc1 | 931.7 |
| chloro | COC(=O)C(Cl)NC(=O)c1ccccc1 | COC(=O)C(Cl)NC(=[OH+])c1ccccc1 | 889.6 |
| tert-butyl | COC(=O)C(NC(=O)c1ccccc1)C(C)(C)C | COC(=O)C(NC(=[OH+])c1ccccc1)C(C)(C)C | 934.7 |
| methylsulfonyl | COC(=O)C(NC(=O)c1ccccc1)S(C)(=O)=O | COC(=O)C(NC(=[OH+])c1ccccc1)S(C)(=O)=O | 912.9 |
| carboxy | COC(=O)C(NC(=O)c1ccccc1)C(=O)O | COC(=O)C(NC(=[OH+])c1ccccc1)C(=O)O | 897.0 |
| methoxy | COC(=O)C(NC(=O)c1ccccc1)OC | COC(=O)C(NC(=[OH+])c1ccccc1)OC | 918.5 |
| trifluoromethyl | COC(=O)C(NC(=O)c1ccccc1)C(F)(F)F | COC(=O)C(NC(=[OH+])c1ccccc1)C(F)(F)F | 896.3 |
| acetyl | COC(=O)C(NC(=O)c1ccccc1)C(C)=O | COC(=O)C(NC(=[OH+])c1ccccc1)C(C)=O | 926.0 |
| H | COC(=O)CNC(=O)c1ccccc1 | COC(=O)CNC(=[OH+])c1ccccc1 | 921.1 |
| amino | COC(=O)C(N)NC(=O)c1ccccc1 | COC(=O)C(N)NC(=[OH+])c1ccccc1 | 911.0 |
| formyl | COC(=O)C(C=O)NC(=O)c1ccccc1 | COC(=O)C(C=O)NC(=[OH+])c1ccccc1 | 911.5 |
| cyclopropyl | COC(=O)C(NC(=O)c1ccccc1)C1CC1 | COC(=O)C(NC(=[OH+])c1ccccc1)C1CC1 | 921.4 |
| methyl | COC(=O)C(C)NC(=O)c1ccccc1 | COC(=O)C(C)NC(=[OH+])c1ccccc1 | 928.5 |
| nitro | COC(=O)C(NC(=O)c1ccccc1)[N+](=O)[O-] | COC(=O)C(NC(=[OH+])c1ccccc1)[N+](=O)[O-] | 879.2 |
| dimethylamino | COC(=O)C(NC(=O)c1ccccc1)N(C)C | COC(=O)C(NC(=[OH+])c1ccccc1)N(C)C | 961.5 |
| acetamido | COC(=O)C(NC(C)=O)NC(=O)c1ccccc1 | COC(=O)C(NC(C)=O)NC(=[OH+])c1ccccc1 | 910.5 |